Reaction thermochemistry (computed, gas phase, 298.15 K, machine-learned potential, ±0.04 eV):

reaction	type	heat of reaction (eV)
C=CC1CC1Oc1ccccc1 + O[N+](=O)[O-] = C=CC1CC1Oc1cccc([N+](=O)[O-])c1 + O	nitration of the aromatic ring with nitric acid	-1.328